Tautomers, calculated (isolated molecules, 298.15 K, from a machine-learned potential, ±1.7 kJ/mol):

| tautomer A | tautomer B | ΔH (A to B) (kJ/mol) | ΔG (A to B) (kJ/mol) |
| --- | --- | --- | --- |
| C=Cc1nccc(N)n1 | C=Cc1nccc(=N)[nH]1 | 53 | 52 |
| C=Cc1nccc(N)n1 | C=Cc1nc(=N)cc[nH]1 | 74 | 72 |